**Conformers (computed, isolated molecules, atoms numbered as in the SMILES, hydrogens last, machine-learned potential, ±0.004 eV)**

**CN(CF)C(=O)CCl**

conformer: shape | ΔE (eV)
1: C1-N2-C3-F4 -80°; C1-N2-C5-O6 -5°; N2-C5-C7-Cl8 70° | 0.000
2: C1-N2-C3-F4 68°; C1-N2-C5-O6 5°; N2-C5-C7-Cl8 74° | 0.064
3: C1-N2-C3-F4 74°; C1-N2-C5-O6 -173°; N2-C5-C7-Cl8 64° | 0.066
4: C1-N2-C3-F4 80°; C1-N2-C5-O6 8°; N2-C5-C7-Cl8 -178° | 0.094

**CN(CF)C(=O)CF**

1: C1-N2-C3-F4 -73°; C1-N2-C5-O6 -3°; N2-C5-C7-F8 48° | 0.000
2: C1-N2-C3-F4 73°; C1-N2-C5-O6 -168°; N2-C5-C7-F8 44° | 0.054
3: C1-N2-C3-F4 73°; C1-N2-C5-O6 9°; N2-C5-C7-F8 48° | 0.056
4: C1-N2-C3-F4 -68°; C1-N2-C5-O6 180°; N2-C5-C7-F8 51° | 0.064
5: C1-N2-C3-F4 72°; C1-N2-C5-O6 -177°; N2-C5-C7-F8 172° | 0.128